## Conformers (calculated, isolated molecules, atoms numbered as in the SMILES, hydrogens last, ±0.1 kcal/mol)

### CC(C)[C@@H]([Si](C)(C)C)[Si@](C)([C@H](Cl)C(=O)c1nc(CN)ns1)N1CC1

conformer: shape, energy above the lowest (kcal/mol)
1: C1-C2-C4-Si5 148°; C2-C4-Si5-C6 -66°; C2-C4-Si9-C10 -97°; C4-Si9-C11-Cl12 -60°; Si9-C11-C13-O14 91°, 0.00
2: C1-C2-C4-Si5 51°; C2-C4-Si5-C6 -84°; C2-C4-Si9-C10 27°; C4-Si9-C11-Cl12 11°; Si9-C11-C13-O14 109°, 0.07
3: C1-C2-C4-Si5 -96°; C2-C4-Si5-C6 -63°; C2-C4-Si9-C10 48°; C4-Si9-C11-Cl12 -75°; Si9-C11-C13-O14 90°, 0.60
4: C1-C2-C4-Si5 -62°; C2-C4-Si5-C6 -35°; C2-C4-Si9-C10 -160°; C4-Si9-C11-Cl12 154°; Si9-C11-C13-O14 -118°, 1.20
5: C1-C2-C4-Si5 81°; C2-C4-Si5-C6 85°; C2-C4-Si9-C10 67°; C4-Si9-C11-Cl12 -174°; Si9-C11-C13-O14 34°, 1.20

### CC(C)[C@@H](c1ccco1)[C@@H]1CCCCC[C@H]1N(C)C

1: C1-C2-C4-C5 -175°; C2-C4-C5-C6 54°; C2-C4-C10-C11 -59°; C15-C16-N17-C18 -78°, 0.00
2: C1-C2-C4-C5 -174°; C2-C4-C5-C6 54°; C2-C4-C10-C11 -62°; C15-C16-N17-C18 56°, 1.63
3: C1-C2-C4-C5 87°; C2-C4-C5-C6 -102°; C2-C4-C10-C11 -54°; C15-C16-N17-C18 -77°, 2.08
4: C1-C2-C4-C5 56°; C2-C4-C5-C6 24°; C2-C4-C10-C11 -98°; C15-C16-N17-C18 -78°, 2.77

### CC(C)[C@@H](c1ccco1)[C@H]1CCCCC[C@@H]1N(C)C

1: C1-C2-C4-C5 -66°; C2-C4-C5-C6 -104°; C2-C4-C10-C11 49°; C15-C16-N17-C18 175°, 0.00
2: C1-C2-C4-C5 57°; C2-C4-C5-C6 -134°; C2-C4-C10-C11 158°; C15-C16-N17-C18 -47°, 0.50
3: C1-C2-C4-C5 -177°; C2-C4-C5-C6 30°; C2-C4-C10-C11 -46°; C15-C16-N17-C18 71°, 0.87
4: C1-C2-C4-C5 50°; C2-C4-C5-C6 -130°; C2-C4-C10-C11 -79°; C15-C16-N17-C18 72°, 1.71
5: C1-C2-C4-C5 -78°; C2-C4-C5-C6 -111°; C2-C4-C10-C11 52°; C15-C16-N17-C18 -52°, 2.14

### CC(C)[C@@H](c1ccco1)[C@H]1CCCCC[C@H]1N(C)C

1: C1-C2-C4-C5 51°; C2-C4-C5-C6 83°; C2-C4-C10-C11 52°; C15-C16-N17-C18 54°, 0.00
2: C1-C2-C4-C5 54°; C2-C4-C5-C6 79°; C2-C4-C10-C11 49°; C15-C16-N17-C18 -179°, 2.12
3: C1-C2-C4-C5 175°; C2-C4-C5-C6 -142°; C2-C4-C10-C11 173°; C15-C16-N17-C18 59°, 2.17
4: C1-C2-C4-C5 95°; C2-C4-C5-C6 -96°; C2-C4-C10-C11 -44°; C15-C16-N17-C18 -81°, 3.31
5: C1-C2-C4-C5 -179°; C2-C4-C5-C6 67°; C2-C4-C10-C11 80°; C15-C16-N17-C18 65°, 3.47

### CC(C)[C@@H](c1cnc(N)s1)P(C)C

1: C1-C2-C4-C5 -68°; C2-C4-C5-C6 -108°; N7-C8-N9-H23 -149°; C2-C4-P11-C12 166°, 0.00
2: C1-C2-C4-C5 -180°; C2-C4-C5-C6 -129°; N7-C8-N9-H23 148°; C2-C4-P11-C12 -62°, 0.56
3: C1-C2-C4-C5 -177°; C2-C4-C5-C6 47°; N7-C8-N9-H23 -148°; C2-C4-P11-C12 -67°, 1.12
4: C1-C2-C4-C5 51°; C2-C4-C5-C6 -129°; N7-C8-N9-H23 -16°; C2-C4-P11-C12 -99°, 1.50
5: C1-C2-C4-C5 -173°; C2-C4-C5-C6 59°; N7-C8-N9-H23 -17°; C2-C4-P11-C12 -171°, 1.50

### CC(C)[C@@H](c1cnnc(C#N)c1)c1nnns1

1: C1-C2-C4-C5 179°; C2-C4-C5-C6 -111°; C2-C4-C13-N14 -55°, 0.00
2: C1-C2-C4-C5 178°; C2-C4-C5-C6 64°; C2-C4-C13-N14 -52°, 0.51
3: C1-C2-C4-C5 66°; C2-C4-C5-C6 -97°; C2-C4-C13-N14 -79°, 1.33
4: C1-C2-C4-C5 58°; C2-C4-C5-C6 -127°; C2-C4-C13-N14 119°, 1.41
5: C1-C2-C4-C5 178°; C2-C4-C5-C6 52°; C2-C4-C13-N14 121°, 1.48